## Reaction enthalpies from bond strengths, computed (gas phase, 298.15 K, bond dissociation enthalpies in kcal/mol, machine-learned potential, ±0.5 kcal/mol)

C#CCSCC#C + ClCl (chlorine) -> C#CCSC(Cl)C#C + Cl (hydrogen chloride)
Broken: C-H in C#CCSCC#C 85.2, Cl-Cl in ClCl (chlorine) 57.8
Formed: C-Cl in C#CCSC(Cl)C#C 64.9, H-Cl in Cl (hydrogen chloride) 103.0
ΔH = 143.0 - 167.9 = -24.9 kcal/mol